Geometry and vibrations (calculated, isolated molecules, Å, at the energy minimum)

BrC/N=C/c1ccccc1, C8H8BrN:

Frequencies (harmonic, cm-1): 33, 57, 100, 152, 268, 294, 375, 410, 448, 500, 625, 638, 668, 703, 770, 863, 865, 937, 953, 996, 998, 1014, 1017, 1046, 1071, 1104, 1175, 1192, 1209, 1253, 1276, 1332, 1353, 1403, 1486, 1502, 1532, 1628, 1652, 1690, 3014, 3046, 3160, 3175, 3186, 3198, 3208, 3215
Zero-point energy: 3.831 eV
Entropy at 298.15 K (vibrations below 60 cm^-1 counted as 60): 408.9 J/(mol K)
Rotational constants (GHz): 3.369, 0.308, 0.298

18
C8H8BrN
Br 3.9408 -0.5334 -2.2927
C 2.1625 -1.3390 -2.3260
N 1.2317 -0.4606 -1.6882
C 0.7862 -0.8474 -0.5578
C -0.1683 -0.0570 0.2230
C -0.6309 -0.5586 1.4387
C -1.5366 0.1710 2.2008
C -1.9808 1.4069 1.7479
C -1.5179 1.9141 0.5341
C -0.6174 1.1876 -0.2280
H 1.9244 -1.4485 -3.3775
H 2.2713 -2.3105 -1.8418
H 1.1030 -1.7988 -0.1140
H -0.2785 -1.5208 1.7875
H -1.8931 -0.2226 3.1417
H -2.6853 1.9768 2.3369
H -1.8631 2.8773 0.1861
H -0.2479 1.5633 -1.1708

BrC/N=C\c1cccs1, C6H6BrNS:

Frequencies (harmonic, cm-1): 37, 64, 136, 185, 239, 322, 434, 479, 517, 578, 663, 671, 720, 726, 777, 847, 880, 925, 954, 960, 1014, 1076, 1100, 1205, 1237, 1260, 1275, 1366, 1435, 1459, 1518, 1546, 1667, 3063, 3106, 3170, 3210, 3230, 3252
Zero-point energy: 2.932 eV
Entropy at 298.15 K (vibrations below 60 cm^-1 counted as 60): 396.8 J/(mol K)
Rotational constants (GHz): 2.185, 0.561, 0.477

15
C6H6BrNS
Br -1.5755 2.9997 0.5851
C -2.1317 1.1834 1.0701
N -2.3423 0.3834 -0.0963
C -1.3633 -0.2325 -0.6437
C 0.0637 -0.3048 -0.3537
C 0.8940 -1.1750 -1.0302
C 2.2397 -1.1099 -0.6093
C 2.4197 -0.1838 0.3830
S 0.9686 0.6090 0.7959
H -1.3710 0.8089 1.7548
H -3.0717 1.3251 1.5875
H -1.6305 -0.8448 -1.5032
H 0.5273 -1.8345 -1.8029
H 3.0372 -1.7087 -1.0192
H 3.3358 0.0845 0.8819

C#C/C=N/CC(C)C, C7H11N:

Frequencies (harmonic, cm-1): 65, 67, 119, 180, 224, 240, 266, 315, 387, 412, 452, 475, 614, 659, 660, 839, 908, 935, 961, 968, 980, 1039, 1070, 1165, 1183, 1208, 1274, 1328, 1373, 1378, 1397, 1409, 1424, 1490, 1496, 1501, 1510, 1520, 1672, 2166, 2971, 3022, 3028, 3031, 3033, 3053, 3098, 3103, 3113, 3135, 3463
Zero-point energy: 4.425 eV
Entropy at 298.15 K (vibrations below 60 cm^-1 counted as 60): 398.9 J/(mol K)
Rotational constants (GHz): 6.068, 0.811, 0.753

19
C7H11N
C 4.4974 -0.9447 0.4187
C 3.3147 -0.8176 0.6199
C 1.9284 -0.6520 0.9427
N 1.0217 -0.7382 0.0544
C -0.3416 -0.5325 0.5063
C -1.0007 0.6234 -0.2421
C -1.0710 0.3466 -1.7370
C -2.3870 0.8773 0.3342
H 5.5335 -1.0601 0.2176
H 1.6992 -0.4488 1.9932
H -0.3869 -0.3513 1.5887
H -0.9004 -1.4481 0.2928
H -0.3841 1.5123 -0.0786
H -0.0831 0.1534 -2.1482
H -1.5112 1.1928 -2.2642
H -1.6949 -0.5291 -1.9288
H -2.8735 1.7057 -0.1795
H -2.3430 1.1165 1.3969
H -3.0176 -0.0057 0.2130

C#C/C=N\CC(C)C, C7H11N:

Frequencies (harmonic, cm-1): 20, 72, 148, 189, 224, 255, 275, 335, 390, 392, 443, 559, 656, 663, 679, 842, 917, 920, 932, 950, 979, 989, 1036, 1160, 1189, 1206, 1278, 1324, 1374, 1394, 1402, 1407, 1422, 1491, 1497, 1502, 1511, 1519, 1654, 2149, 3001, 3027, 3029, 3043, 3068, 3099, 3105, 3113, 3119, 3139, 3460
Zero-point energy: 4.435 eV
Entropy at 298.15 K (vibrations below 60 cm^-1 counted as 60): 394.7 J/(mol K)
Rotational constants (GHz): 3.580, 1.113, 1.049

19
C7H11N
C -2.0406 -2.8410 -0.3727
C -2.1261 -1.6496 -0.5501
C -2.2965 -0.2344 -0.7600
N -1.3721 0.6270 -0.9280
C 0.0134 0.1965 -0.9079
C 0.8068 0.9997 0.1187
C 2.2871 0.6642 0.0002
C 0.2977 0.7312 1.5279
H -1.9563 -3.8882 -0.2183
H -3.3228 0.1176 -0.7770
H 0.4175 0.3937 -1.9033
H 0.1212 -0.8747 -0.7021
H 0.6598 2.0574 -0.1126
H 2.8738 1.2425 0.7131
H 2.4588 -0.3935 0.2089
H 2.6651 0.8758 -1.0001
H -0.7592 0.9775 1.6206
H 0.4238 -0.3233 1.7830
H 0.8488 1.3216 2.2595

C#C/C=N/CCC#N, C6H6N2:

Frequencies (harmonic, cm-1): 45, 96, 129, 161, 213, 340, 362, 423, 447, 549, 597, 661, 670, 844, 884, 959, 1010, 1030, 1086, 1107, 1239, 1263, 1360, 1375, 1402, 1471, 1506, 1675, 2170, 2300, 3004, 3052, 3075, 3100, 3128, 3463
Zero-point energy: 2.864 eV
Entropy at 298.15 K (vibrations below 60 cm^-1 counted as 60): 379.9 J/(mol K)
Rotational constants (GHz): 3.872, 1.132, 0.925

14
C6H6N2
C 1.3693 -0.9023 3.3185
C 1.0408 -0.3861 2.2793
C 0.6230 0.2981 1.0943
N 0.8354 -0.1873 -0.0642
C 0.3443 0.5921 -1.1814
C -0.7831 -0.1730 -1.8762
C -1.9648 -0.2623 -1.0194
N -2.8838 -0.3018 -0.3195
H 1.6636 -1.3782 4.2207
H 0.1159 1.2548 1.2426
H -0.0111 1.5843 -0.8820
H 1.1599 0.7128 -1.8928
H -0.4481 -1.1801 -2.1185
H -1.0614 0.3291 -2.8015

C#C/C=N\CCCl, C5H6ClN:

Frequencies (harmonic, cm-1): 29, 102, 149, 223, 281, 378, 396, 567, 658, 666, 685, 700, 844, 918, 973, 987, 1057, 1085, 1224, 1256, 1331, 1388, 1403, 1479, 1493, 1662, 2153, 3028, 3079, 3100, 3148, 3165, 3461
Zero-point energy: 2.670 eV
Entropy at 298.15 K (vibrations below 60 cm^-1 counted as 60): 365.5 J/(mol K)
Rotational constants (GHz): 3.343, 1.389, 1.151

13
C5H6ClN
C 1.1224 2.1302 1.5296
C 0.1798 1.7300 0.8907
C -0.9802 1.3011 0.1555
N -1.0460 0.3287 -0.6664
C 0.1382 -0.4717 -0.9018
C -0.1408 -1.9103 -0.5238
Cl -0.3033 -2.0880 1.2449
H 1.9557 2.4705 2.0928
H -1.8857 1.8744 0.3229
H 1.0237 -0.1097 -0.3737
H 0.3349 -0.4488 -1.9759
H 0.6749 -2.5569 -0.8316
H -1.0736 -2.2495 -0.9632